**Computed electron affinities of radicals (isolated molecules, 298.15 K, ±0.6 kcal/mol)**

radical: anion | electron affinity (kcal/mol)
- CC(=O)[N]CC(C#N)C(=O)O: CC(=O)[N-]CC(C#N)C(=O)O | 94.5
- CC(=O)NC[C](C#N)C(=O)O: CC(=O)NC[C-](C#N)C(=O)O | 74.0
- CC(=O)NCC(C#N)C([O])=O: CC(=O)NCC(C#N)C(=O)[O-] | 105.7
- [CH2]C(=O)NCC(C(=O)O)c1ccc(C#N)cc1: [CH2-]C(=O)NCC(C(=O)O)c1ccc(C#N)cc1 | 47.7
- CC(=O)[N]CC(C(=O)O)c1ccc(C#N)cc1: CC(=O)[N-]CC(C(=O)O)c1ccc(C#N)cc1 | 90.1
- CC(=O)NC[C](C(=O)O)c1ccc(C#N)cc1: CC(=O)NC[C-](C(=O)O)c1ccc(C#N)cc1 | 65.8
- CC(=O)NCC(C([O])=O)c1ccc(C#N)cc1: CC(=O)NCC(C(=O)[O-])c1ccc(C#N)cc1 | 101.2
- [CH2]C(=O)NCC(C(=O)O)c1ccc(F)cc1: [CH2-]C(=O)NCC(C(=O)O)c1ccc(F)cc1 | 42.5
- CC(=O)[N]CC(C(=O)O)c1ccc(F)cc1: CC(=O)[N-]CC(C(=O)O)c1ccc(F)cc1 | 86.1
- CC(=O)NC[C](C(=O)O)c1ccc(F)cc1: CC(=O)NC[C-](C(=O)O)c1ccc(F)cc1 | 52.4
- CC(=O)NCC(C([O])=O)c1ccc(F)cc1: CC(=O)NCC(C(=O)[O-])c1ccc(F)cc1 | 96.8
- [CH2]C(=O)NCC(C)C(=O)O: [CH2-]C(=O)NCC(C)C(=O)O | 54.4
- CC(=O)[N]CC(C)C(=O)O: CC(=O)[N-]CC(C)C(=O)O | 82.7
- C[C](CNC(C)=O)C(=O)O: CC(=O)NC[C-](C)C(=O)O | 48.2
- CC(=O)NCC(C)C([O])=O: CC(=O)NCC(C)C(=O)[O-] | 91.3